## Computed bond dissociation enthalpies (gas phase, 298.15 K, ±0.4 kcal/mol)

### C=CC=CBr

bond	radicals formed	bond dissociation enthalpy (kcal/mol)
C-C	[CH]=C + [CH]=CBr	115.1
C-H	[CH]=CC=CBr + [H]	111.8
C-H	C=CC=[C]Br + [H]	109.2
C-H	C=C[C]=CBr + [H]	101.9
C-H	C=[C]C=CBr + [H]	100.7
C-Br	[CH]=CC=C + [Br]	81.2

### C=CC=CC#N

bond	radicals formed	bond dissociation enthalpy (kcal/mol)
C-C	[CH]=CC=C + [C]#N	133.7
C-C	[CH]=C + [CH]=CC#N	119.5
C-H	[CH]=CC=CC#N + [H]	111.9
C-H	C=CC=[C]C#N + [H]	107.7
C-H	C=C[C]=CC#N + [H]	105.0
C-H	C=[C]C=CC#N + [H]	98.9

### C=CC=CC(=O)OC

bond	radicals formed	bond dissociation enthalpy (kcal/mol)
C-C	[CH]=C + [CH]=CC(=O)OC	118.1
C-H	C=CC=[C]C(=O)OC + [H]	113.2
C-H	[CH]=CC=CC(=O)OC + [H]	112.1
C-H	C=C[C]=CC(=O)OC + [H]	110.3
C-C	[CH]=CC=C + CO[C]=O	107.2
C-O	C=CC=C[C]=O + C[O]	99.7
C-H	[CH2]OC(=O)C=CC=C + [H]	98.9
C-H	C=[C]C=CC(=O)OC + [H]	98.8
C-O	C=CC=CC([O])=O + [CH3]	87.9